Reaction enthalpies from bond strengths (computed, isolated molecules, 298.15 K, bond dissociation enthalpies in kcal/mol, machine-learned potential, ±0.7 kcal/mol)

CS(=O)(=O)c1ccc(Cc2ccccc2)nn1 + Cl -> CS(=O)(=O)c1ccc(Cc2ccccc2Cl)nn1 + [H][H]
Broken: C-H in CS(=O)(=O)c1ccc(Cc2ccccc2)nn1 112.5, Cl-H in Cl 103.0
Formed: C-Cl in CS(=O)(=O)c1ccc(Cc2ccccc2Cl)nn1 97.1, H-H in [H][H] 104.1
ΔH = 215.5 - 201.2 = 14.3 kcal/mol